Proton affinities, computed (gas phase, 298.15 K, ±0.02 eV)

CC(=O)NCC=CN

| ion formed | atom | proton affinity (eV) |
| --- | --- | --- |
| CC(=O)NCC=C[NH3+] | N | 9.770 |
| CC(=[OH+])NCC=CN | O | 9.730 |

CC1CC(Br)C(=O)O1

| ion formed | atom | proton affinity (eV) |
| --- | --- | --- |
| CC1CC(Br)C(=[OH+])O1 | O | 8.566 |
| CC1CC(Br)C(=O)[OH+]1 | O | 7.786 |

N#CC=CF

| ion formed | atom | proton affinity (eV) |
| --- | --- | --- |
| [NH+]#CC=CF | N | 8.047 |

N#CC1CC(F)N1CN

| ion formed | atom | proton affinity (eV) |
| --- | --- | --- |
| N#CC1CC(F)N1C[NH3+] | N | 9.189 |
| N#CC1CC(F)[NH+]1CN | N | 9.105 |
| [NH+]#CC1CC(F)N1CN | N | 8.390 |

CS(=O)(=O)n1cccc1

| ion formed | atom | proton affinity (eV) |
| --- | --- | --- |
| CS(=O)(=[OH+])n1cccc1 | O | 8.070 |

hydroxycyclopentane, OC1CCCC1

| ion formed | atom | proton affinity (eV) |
| --- | --- | --- |
| [OH2+]C1CCCC1 | O | 8.312 |

CC(=O)c1sncc1N

| ion formed | atom | proton affinity (eV) |
| --- | --- | --- |
| CC(=O)c1s[nH+]cc1N | N | 9.117 |
| CC(=O)c1sncc1[NH3+] | N | 8.952 |

Nc1nc(C=O)c(F)o1

| ion formed | atom | proton affinity (eV) |
| --- | --- | --- |
| Nc1[nH+]c(C=O)c(F)o1 | N | 9.203 |
| Nc1nc(C=[OH+])c(F)o1 | O | 8.928 |
| [NH3+]c1nc(C=O)c(F)o1 | N | 7.937 |